Heats of reaction (calculated, gas phase, 298.15 K, from a machine-learned potential, ±3 kJ/mol)

reaction	reaction enthalpy (kJ/mol)	ΔG (kJ/mol)
CC(C)CCCCCC1CC1Cl + hydrogen chloride, Cl → CC(C)CCCCCC1CC1 + chlorine, ClCl	120	116
CC(C)CCCCCC(C)C → CC(C)CCCCCC1CC1 + hydrogen, [H][H]	154	117
CC(C)CC(Cl)CCCC1CC1 + hydrogen chloride, Cl → CC(C)CCCCCC1CC1 + chlorine, ClCl	135	130
CCC(C)C + CCCCC1CC1 → CC(C)CCCCCC1CC1 + methane, C	-12	-2
CC(C)(Cl)CCCCCCN + hydrogen chloride, Cl → CC(C)CCCCCCN + chlorine, ClCl	140	134
CCCCC(C)C + CCCN → CC(C)CCCCCCN + methane, C	-10	0
CC(CCl)CCCCCCN + hydrogen chloride, Cl → CC(C)CCCCCCN + chlorine, ClCl	122	117
CC(C)CCCCC(Cl)Cc1ccccc1 + hydrogen chloride, Cl → CC(C)CCCCCCc1ccccc1 + chlorine, ClCl	132	132
CCC(C)C + CCCCCc1ccccc1 → CC(C)CCCCCCc1ccccc1 + methane, C	-13	3
CC(C)CCCCCCc1cccc([N+](=O)[O-])c1 + water, O → CC(C)CCCCCCc1ccccc1 + nitric acid, O[N+](=O)[O-]	126	124
CC(C)CCCCCCc1ccccc1Cl + hydrogen chloride, Cl → CC(C)CCCCCCc1ccccc1 + chlorine, ClCl	122	122
CC(C)(Cl)CCCCCCl + hydrogen chloride, Cl → CC(C)CCCCCCl + chlorine, ClCl	141	136
isobutane, CC(C)C + CCCCCCl → CC(C)CCCCCCl + methane, C	-9	-2
CC(C)CCCCCO + hydrogen chloride, Cl → CC(C)CCCCCCl + water, O	-29	-30
CC(C)CCCCC(Cl)Cl + hydrogen chloride, Cl → CC(C)CCCCCCl + chlorine, ClCl	116	113